## Calculated bond dissociation enthalpies (isolated molecules, 298.15 K, from a machine-learned potential, ±0.02 eV)

### CC(=O)NC1CCCC(CO)C1

bond: radicals formed; bond dissociation enthalpy (eV)
N-H: CC(=O)[N]C1CCCC(CO)C1 + hydrogen atom, [H]; 4.654
O-H: CC(=O)NC1CCCC(C[O])C1 + hydrogen atom, [H]; 4.527
C-H: CC(=O)NC1[CH]CCC(CO)C1 + hydrogen atom, [H]; 4.331
C-H: CC(=O)NC1[CH]C(CO)CCC1 + hydrogen atom, [H]; 4.328
C-H: CC(=O)NC1CC[CH]C(CO)C1 + hydrogen atom, [H]; 4.308
C-H: CC(=O)NC1C[CH]CC(CO)C1 + hydrogen atom, [H]; 4.301
C-H: [CH2]C(=O)NC1CCCC(CO)C1 + hydrogen atom, [H]; 4.268
C-H: CC(=O)NC1CCC[C](CO)C1 + hydrogen atom, [H]; 4.233
C-N: acetyl radical, C[C]=O + [NH]C1CCCC(CO)C1; 4.200
C-N: CC([NH])=O + OCC1C[CH]CCC1; 4.195
C-H: CC(=O)NC1CCCC([CH]O)C1 + hydrogen atom, [H]; 4.129
C-H: CC(=O)N[C]1CCCC(CO)C1 + hydrogen atom, [H]; 4.118
C-O: [CH2]C1CCCC(NC(C)=O)C1 + hydroxyl radical, [OH]; 4.091
C-C: methyl radical, [CH3] + O=[C]NC1CCCC(CO)C1; 3.814
C-C: CC(=O)NC1C[CH]CCC1 + [CH2]O; 3.733

### CC(=O)NC1CCCC(Cl)C1

N-H: CC(=O)[N]C1CCCC(Cl)C1 + hydrogen atom, [H]; 4.661
C-H: CC(=O)NC1[CH]CCC(Cl)C1 + hydrogen atom, [H]; 4.332
C-H: CC(=O)NC1C[CH]CC(Cl)C1 + hydrogen atom, [H]; 4.301
C-H: CC(=O)NC1[CH]C(Cl)CCC1 + hydrogen atom, [H]; 4.275
C-H: [CH2]C(=O)NC1CCCC(Cl)C1 + hydrogen atom, [H]; 4.274
C-H: CC(=O)NC1CC[CH]C(Cl)C1 + hydrogen atom, [H]; 4.239
C-N: acetyl radical, C[C]=O + [NH]C1CCCC(Cl)C1; 4.195
C-H: CC(=O)NC1CCC[C](Cl)C1 + hydrogen atom, [H]; 4.193
C-N: CC([NH])=O + ClC1C[CH]CCC1; 4.161
C-H: CC(=O)N[C]1CCCC(Cl)C1 + hydrogen atom, [H]; 4.122
C-C: methyl radical, [CH3] + O=[C]NC1CCCC(Cl)C1; 3.836
C-Cl: CC(=O)NC1C[CH]CCC1 + chlorine atom, [Cl]; 3.719

### CC(=O)NC1CCCC(F)C1

C-F: CC(=O)NC1C[CH]CCC1 + fluorine atom, [F]; 4.976
N-H: CC(=O)[N]C1CCCC(F)C1 + hydrogen atom, [H]; 4.646
C-H: CC(=O)NC1[CH]C(F)CCC1 + hydrogen atom, [H]; 4.362
C-H: CC(=O)NC1CC[CH]C(F)C1 + hydrogen atom, [H]; 4.347
C-H: CC(=O)NC1[CH]CCC(F)C1 + hydrogen atom, [H]; 4.302
C-H: [CH2]C(=O)NC1CCCC(F)C1 + hydrogen atom, [H]; 4.259
C-H: CC(=O)NC1C[CH]CC(F)C1 + hydrogen atom, [H]; 4.250
C-H: CC(=O)NC1CCC[C](F)C1 + hydrogen atom, [H]; 4.246
C-N: acetyl radical, C[C]=O + [NH]C1CCCC(F)C1; 4.174
C-N: CC([NH])=O + FC1C[CH]CCC1; 4.148
C-H: CC(=O)N[C]1CCCC(F)C1 + hydrogen atom, [H]; 4.123
C-C: methyl radical, [CH3] + O=[C]NC1CCCC(F)C1; 3.771

### CC(=O)NC1CCCC(N)C1

N-H: CC(=O)[N]C1CCCC(N)C1 + hydrogen atom, [H]; 4.656
C-H: CC(=O)NC1[CH]C(N)CCC1 + hydrogen atom, [H]; 4.360
N-H: CC(=O)NC1CCCC([NH])C1 + hydrogen atom, [H]; 4.359
C-H: CC(=O)NC1[CH]CCC(N)C1 + hydrogen atom, [H]; 4.321
C-H: [CH2]C(=O)NC1CCCC(N)C1 + hydrogen atom, [H]; 4.269
C-H: CC(=O)NC1CC[CH]C(N)C1 + hydrogen atom, [H]; 4.268
C-H: CC(=O)NC1C[CH]CC(N)C1 + hydrogen atom, [H]; 4.245
C-N: acetyl radical, C[C]=O + [NH]C1CCCC(N)C1; 4.222
C-N: CC([NH])=O + NC1C[CH]CCC1; 4.185
C-H: CC(=O)N[C]1CCCC(N)C1 + hydrogen atom, [H]; 4.130
C-H: CC(=O)NC1CCC[C](N)C1 + hydrogen atom, [H]; 3.949
C-C: methyl radical, [CH3] + NC1CCCC(N[C]=O)C1; 3.818
C-N: CC(=O)NC1C[CH]CCC1 + amino radical, [NH2]; 3.764